A relaxed molecule, computed positions (Å). Atoms in the order of the SMILES, hydrogens last

atom x y z
C1 -2.232 2.014 -3.016
C2 -1.912 0.882 -2.076
O3 -1.727 -0.248 -2.473
C4 -1.830 1.229 -0.598
C5 -0.603 2.042 -0.294
C6 0.534 1.599 0.263
C7 0.888 0.240 0.689
C8 0.461 -0.922 0.036
C9 0.834 -2.177 0.497
C10 1.645 -2.316 1.624
N11 2.063 -3.577 2.049
C12 2.095 -1.162 2.268
C13 1.727 0.088 1.799
H14 -3.265 2.328 -2.853
H15 -2.109 1.693 -4.045
H16 -1.594 2.873 -2.810
H17 -1.841 0.303 -0.028
H18 -2.714 1.817 -0.337
H19 -0.660 3.098 -0.526
H20 1.291 2.348 0.470
H21 -0.145 -0.858 -0.857
H22 0.502 -3.060 -0.035
H23 2.311 -3.627 3.022
H24 1.449 -4.329 1.786
H25 2.743 -1.249 3.131
H26 2.090 0.971 2.310

Bonds of each atom but hydrogen, with their lengths:
C1: C2 1.506, H14 1.092, H15 1.085, H16 1.090
C2: C1 1.506, O3 1.212, C4 1.520
O3: C2 1.212
C4: C2 1.520, C5 1.503, H17 1.087, H18 1.093
C5: C4 1.503, C6 1.341, H19 1.083
C6: C5 1.341, C7 1.468, H20 1.085
C7: C6 1.468, C8 1.400, C13 1.400
C8: C7 1.400, C9 1.388, H21 1.081
C9: C8 1.388, C10 1.395, H22 1.083
C10: C9 1.395, N11 1.395, C12 1.396
N11: C10 1.395, H23 1.005, H24 1.006
C12: C10 1.396, C13 1.385, H25 1.083
C13: C7 1.400, C12 1.385, H26 1.083

Double bonds: C2=O3, C5=C6
Aromatic bonds: C7:C8, C7:C13, C8:C9, C9:C10, C10:C12, C12:C13

C5=C6 Z: C4 and C7 on the same side

SMILES: CC(=O)C/C=C\c1ccc(N)cc1